# Electron affinities of radicals (calculated, isolated molecules, 298.15 K, ±0.5 kcal/mol)

radical	anion	electron affinity (kcal/mol)
O=C([CH]O)C(O)c1ccccc1	O=C([CH-]O)C(O)c1ccccc1	45.5
[O]CC(=O)C(O)c1ccccc1	O=C(C[O-])C(O)c1ccccc1	65.6
O=C(CO)[C](O)c1ccccc1	O=C(CO)[C-](O)c1ccccc1	48.4
[O]C(C(=O)CO)c1ccccc1	O=C(CO)C([O-])c1ccccc1	73.1
[NH]C(=O)COC(=O)C(N)N	[NH-]C(=O)COC(=O)C(N)N	79.3
NC(=O)[CH]OC(=O)C(N)N	NC(=O)[CH-]OC(=O)C(N)N	41.3
N[C](N)C(=O)OCC(N)=O	NC(=O)COC(=O)[C-](N)N	30.6
C=NC[S]	C=NC[S-]	50.3